Isomers (computed, isolated molecules, 298.15 K, from a machine-learned potential, ±0.9 kJ/mol)

**C7H13Cl**

| isomer | relative enthalpy (kJ/mol) |
| --- | --- |
| CC[C@@H]1CCC[C@@H]1Cl | 0.0 |
| CC[C@@H]1CCC[C@H]1Cl | 1.8 |

**C7H12BNO4**

| isomer | relative enthalpy (kJ/mol) |
| --- | --- |
| O=[N+]([O-])[C@@H]1CC[C@@H](B(O)O)[C@@H]2C[C@@H]21 | 0.0 |
| O=[N+]([O-])[C@@H]1CC[C@@H](B(O)O)[C@H]2C[C@H]21 | 10.0 |
| O=[N+]([O-])[C@@H]1CC[C@@H](B(O)O)[C@@H]2C[C@H]21 | 115.8 |